## Geometry, calculated (isolated molecules, Å, at the energy minimum)

20
C7H11FO
C 1.075 0.551 -3.459
H -1.236 -1.981 3.350
C -0.084 0.547 1.253
C -0.528 -1.207 3.070
C -0.290 0.897 -0.210
H -0.409 1.371 1.895
H 2.116 0.579 -3.171
H -0.912 0.198 -2.878
H 0.040 -1.104 -0.925
O -1.685 -1.205 0.990
F 1.753 -0.069 -0.887
H 0.116 1.887 -0.420
H 0.481 -1.622 3.063
H -1.356 0.915 -0.438
H 0.824 0.783 -4.483
H -0.539 -0.401 3.804
H 0.975 0.399 1.475
C -0.853 -0.679 1.698
C 0.129 0.232 -2.581
C 0.381 -0.091 -1.145

Structure: C=C[C@@H](F)CCC(C)=O

32
C11H19NSi
H -0.340 -0.919 -3.846
H -1.652 1.506 2.732
C 1.949 0.826 -2.293
C -2.559 -1.062 2.492
H 2.303 1.677 -1.709
H -1.982 1.516 -1.876
C -0.945 1.782 -2.087
H -0.683 2.635 -1.459
C -0.922 0.710 2.831
Si 0.216 0.346 -1.796
C -1.235 -0.566 2.098
N -3.616 -1.439 2.774
H 0.385 1.835 4.035
H -0.501 -1.324 2.376
H 1.984 1.108 -3.346
C 1.142 -1.218 0.325
C 2.348 -1.120 0.887
H -1.885 0.432 0.305
H -1.367 -1.434 -2.512
C -1.196 -0.374 0.567
H 0.922 0.108 3.646
H 2.646 0.003 -2.139
H 2.734 -0.164 1.219
H 0.601 0.815 0.564
H 0.792 -2.199 0.012
H -1.578 -1.283 0.097
C 0.187 0.895 3.541
C -0.351 -1.140 -2.777
C 0.215 -0.076 0.054
H 0.302 -1.998 -2.612
H -0.895 2.109 -3.126
H 2.979 -1.987 1.022

Structure: C=C[C@@H](C#N)C[C@@H](C=C)[Si](C)(C)C

21
C6H12O3
C -0.151 1.648 0.375
H -1.995 0.137 1.958
H 1.030 -0.492 -3.605
C 0.579 -1.188 -1.667
C 1.239 -0.435 -2.547
H 0.667 1.542 -0.334
C 0.816 -1.176 -0.189
O 0.441 1.762 1.669
O -0.203 -0.978 2.010
H -1.502 0.430 -0.725
O -2.186 0.676 1.181
H 1.170 -2.156 0.138
H 1.594 -0.453 0.064
H 0.371 -0.234 2.231
H 2.014 0.250 -2.228
H -1.189 -1.657 0.402
H -0.188 -1.867 -2.026
H -0.702 2.557 0.130
C -1.100 0.465 0.290
C -0.449 -0.882 0.611
H -0.257 2.051 2.263

Structure: C=CC[C@@H](O)[C@@H](O)CO

27
C7H16O2Si2
H 1.810 -3.723 -0.080
H 2.297 -0.461 -1.705
H -0.257 -1.850 2.197
C -1.763 1.254 0.378
C 0.943 -3.240 -0.531
H -0.815 5.243 0.299
O -1.859 -1.531 -0.260
H -2.466 0.654 0.944
H 0.562 -0.288 2.175
Si -0.553 3.900 -0.236
H 0.840 3.493 0.044
H 1.043 -3.316 -1.615
H -2.682 -1.190 -0.622
C 2.250 -0.457 -0.615
H 2.191 0.580 -0.281
O -2.602 3.190 1.401
H 1.501 -1.771 2.360
H 0.052 -3.793 -0.235
H -0.208 1.332 -1.033
C -0.907 0.697 -0.493
C -1.790 2.703 0.625
H -0.693 -0.890 -1.864
Si 0.808 -1.465 0.012
H 3.191 -0.868 -0.245
C 0.639 -1.329 1.859
C -0.785 -0.753 -0.777
H -0.748 3.879 -1.701

Structure: C[Si](C)(C)[C@@H](O)/C=C/C(=O)[SiH3]

16
C8H7N
C -1.832 1.316 -0.253
H -1.383 0.565 1.762
H -1.889 2.358 0.072
C 0.818 -0.885 1.473
H 2.434 -2.126 2.052
C 0.088 -0.161 0.456
H 0.437 -0.845 2.486
C 2.516 -1.722 -0.049
H -2.860 0.945 -0.240
H 0.459 -0.193 -0.562
C -1.018 0.538 0.740
C 1.933 -1.605 1.250
N 2.991 -1.822 -1.101
C -0.880 1.209 -2.739
C -1.319 1.265 -1.619
H -0.495 1.163 -3.727

Structure: C#CC/C=C/C=C\C#N

16
C8H7N
N -1.592 2.636 -3.187
H 1.244 -2.319 0.545
C 0.138 -1.693 2.201
H -1.118 -1.837 -0.250
H 1.456 -0.634 0.968
H 1.302 1.121 -0.083
C -0.451 0.050 -0.832
C -0.728 2.478 -2.431
H 1.047 3.101 -1.409
C 0.714 -1.425 0.883
C 0.339 2.291 -1.499
C -0.354 -1.082 -0.117
H -1.282 0.151 -1.519
C 0.464 1.170 -0.764
C -0.369 -1.909 3.272
H -0.809 -2.098 4.220

Structure: C#CC/C=C\C=C/C#N